**Bond strengths (computed, isolated molecules, 298.15 K, some bonds left out, from a machine-learned potential, ±2 kJ/mol)**

**CNN(CN(C)c1cccc(P(C)C)c1B(O)O)c1nnon1**

bond: radicals formed | bond dissociation enthalpy (kJ/mol)
- C-N: CN[N]c1nnon1 + [CH2]N(C)c1cccc(P(C)C)c1B(O)O | 214.5
- C-N: [CH3] (methyl radical) + CN(CN([NH])c1nnon1)c1cccc(P(C)C)c1B(O)O | 265.1
- C-N: CNN(C[N]c1cccc(P(C)C)c1B(O)O)c1nnon1 + [CH3] (methyl radical) | 279.7
- C-N: [CH2]N(NC)c1nnon1 + C[N]c1cccc(P(C)C)c1B(O)O | 283.1
- C-P: CNN(CN(C)c1cccc([P]C)c1B(O)O)c1nnon1 + [CH3] (methyl radical) | 297.7
- N-H: C[N]N(CN(C)c1cccc(P(C)C)c1B(O)O)c1nnon1 + [H] (hydrogen atom) | 340.7
- C-P: CNN(CN(C)c1ccc[c]c1B(O)O)c1nnon1 + C[P]C | 346.6
- C-N: C[N]CN(NC)c1nnon1 + CP(C)c1ccc[c]c1B(O)O | 370.1
- C-H: [CH2]N(CN(NC)c1nnon1)c1cccc(P(C)C)c1B(O)O + [H] (hydrogen atom) | 373.9
- C-N: CN[N]CN(C)c1cccc(P(C)C)c1B(O)O + [c]1nnon1 | 378.6
- C-H: CNN([CH]N(C)c1cccc(P(C)C)c1B(O)O)c1nnon1 + [H] (hydrogen atom) | 382.0
- C-H: [CH2]NN(CN(C)c1cccc(P(C)C)c1B(O)O)c1nnon1 + [H] (hydrogen atom) | 391.9
- C-H: [CH2]P(C)c1cccc(N(C)CN(NC)c2nnon2)c1B(O)O + [H] (hydrogen atom) | 410.3
- C-B: CNN(CN(C)c1[c]c(P(C)C)ccc1)c1nnon1 + O[B]O | 458.5
- C-H: CNN(CN(C)c1cc[c]c(P(C)C)c1B(O)O)c1nnon1 + [H] (hydrogen atom) | 464.7
- C-H: CNN(CN(C)c1c[c]cc(P(C)C)c1B(O)O)c1nnon1 + [H] (hydrogen atom) | 467.9
- O-H: CNN(CN(C)c1cccc(P(C)C)c1B([O])O)c1nnon1 + [H] (hydrogen atom) | 469.4
- C-H: CNN(CN(C)c1[c]ccc(P(C)C)c1B(O)O)c1nnon1 + [H] (hydrogen atom) | 470.8
- B-O: CNN(CN(C)c1cccc(P(C)C)c1[B]O)c1nnon1 + [OH] (hydroxyl radical) | 615.4

**Brc1cccc(C2CC2)n1**

- C-Br: [Br] (bromine atom) + [c]1cccc(C2CC2)n1 | 333.3
- C-H: Brc1cccc([C]2CC2)n1 + [H] (hydrogen atom) | 423.3
- C-H: Brc1cccc(C2[CH]C2)n1 + [H] (hydrogen atom) | 462.3
- C-H: Brc1c[c]cc(C2CC2)n1 + [H] (hydrogen atom) | 469.6
- C-C: Brc1ccc[c]n1 + [CH]1CC1 | 470.7
- C-H: Brc1cc[c]c(C2CC2)n1 + [H] (hydrogen atom) | 476.5
- C-H: Brc1[c]ccc(C2CC2)n1 + [H] (hydrogen atom) | 480.7

**N#CC=CBr**

- C-Br: [CH]=CC#N + [Br] (bromine atom) | 338.3
- C-H: N#C[C]=CBr + [H] (hydrogen atom) | 444.3
- C-H: N#CC=[C]Br + [H] (hydrogen atom) | 458.6
- C-C: [C]#N + [CH]=CBr | 539.5

**C#CC1NC1C(=O)O**

- C-H: C#C[C]1NC1C(=O)O + [H] (hydrogen atom) | 409.7
- N-H: C#CC1[N]C1C(=O)O + [H] (hydrogen atom) | 411.3
- C-C: C#CC1[CH]N1 + O=[C]O | 412.2
- C-H: C#CC1N[C]1C(=O)O + [H] (hydrogen atom) | 432.6
- C-O: C#CC1NC1[C]=O + [OH] (hydroxyl radical) | 464.0
- O-H: C#CC1NC1C([O])=O + [H] (hydrogen atom) | 466.3
- C-C: [C]#C + O=C(O)C1[CH]N1 | 539.7
- C-H: [C]#CC1NC1C(=O)O + [H] (hydrogen atom) | 559.5